Electron affinities of radicals (computed, gas phase, 298.15 K, ±1.9 kJ/mol):

| radical | anion | electron affinity (kJ/mol) |
| --- | --- | --- |
| [NH]CCc1c[nH]cn1 | [NH-]CCc1c[nH]cn1 | 82.7 |
| C1CC2CCSC2C[N]1 | C1CC2CCSC2C[N-]1 | 106.4 |
| [O]N=CC1CCCC1 | [O-]N=CC1CCCC1 | 143.0 |
| CCCCC(C)C[O] | CCCCC(C)C[O-] | 183.7 |
| CC(C[O])CCC=O | CC(C[O-])CCC=O | 215.8 |
| CC(CO)C[CH]C=O | CC(CO)C[CH-]C=O | 236.7 |
| [O]Cc1ccnc(O)n1 | [O-]Cc1ccnc(O)n1 | 241.2 |
| NCCC1=C[N]C=N1 | NCCc1c[n-]cn1 | 255.6 |
| [O]c1csc([N+](=O)[O-])n1 | O=[N+]([O-])c1nc([O-])cs1 | 298.3 |
| [O]c1nccc(CO)n1 | [O-]c1nccc(CO)n1 | 339.8 |